# Conformers (calculated, gas phase, atoms numbered as in the SMILES, hydrogens last, from a machine-learned potential, ±0.1 kcal/mol)

## CO[C@@H]1CC[C@H](S(=O)(=O)c2cc(O)cs2)[C@@H](O)[C@@H](/C=N\O)C1

conformer: shape, ΔE (kcal/mol)
1: C1-O2-C3-C4 -77°; C5-C6-S7-O8 -179°; C6-S7-C10-C11 76°; C11-C12-O13-H33 178°; C6-C16-O17-H36 -64°; hydrogen bond O17-H···O8 2.07 Å, 0.00
2: C1-O2-C3-C4 -82°; C5-C6-S7-O8 -50°; C6-S7-C10-C11 -103°; C11-C12-O13-H33 -2°; C6-C16-O17-H36 -54°; hydrogen bond O17-H···O9 1.92 Å, 1.04
3: C1-O2-C3-C4 -63°; C5-C6-S7-O8 -79°; C6-S7-C10-C11 -79°; C11-C12-O13-H33 0°; C6-C16-O17-H36 -179°; hydrogen bond O17-H···O21 1.91 Å, 1.36
4: C1-O2-C3-C4 -82°; C5-C6-S7-O8 -46°; C6-S7-C10-C11 -101°; C11-C12-O13-H33 -3°; C6-C16-O17-H36 -176°; hydrogen bond O17-H···O21 1.92 Å, 3.54
5: C1-O2-C3-C4 -63°; C5-C6-S7-O8 -67°; C6-S7-C10-C11 80°; C11-C12-O13-H33 179°; C6-C16-O17-H36 162°; hydrogen bond O17-H···O21 1.88 Å, 3.73

## NC[C@@H]1CSC[C@@H]2CCCC[C@@H]3CNCO[C@@]312

1: H18-N1-C2-C3 169°; N1-C2-C3-C4 -64°; C2 on C3 axial; C8 on C7 axial; O16 on C17 axial; C12 on C17 equatorial; C11 on C12 equatorial; C3 on C17 axial; C7 on C17 equatorial, 0.00
2: H18-N1-C2-C3 179°; N1-C2-C3-C4 -120°, 0.72
3: H18-N1-C2-C3 65°; N1-C2-C3-C4 -130°; C2 on C3 axial; C8 on C7 axial; O16 on C17 axial; C12 on C17 equatorial; C11 on C12 equatorial; C3 on C17 axial; C7 on C17 equatorial, 1.65
4: H18-N1-C2-C3 -165°; N1-C2-C3-C4 -56°, 2.79
5: H18-N1-C2-C3 177°; N1-C2-C3-C4 -58°, 2.79

## NC[C@@H]1CSC[C@@H]2CCCC[C@@H]3CNCO[C@]312

1: H18-N1-C2-C3 82°; N1-C2-C3-C4 -54°, 0.00
2: H18-N1-C2-C3 62°; N1-C2-C3-C4 -148°, 0.46
3: H18-N1-C2-C3 173°; N1-C2-C3-C4 -83°, 0.50
4: H18-N1-C2-C3 71°; N1-C2-C3-C4 -76°, 0.53
5: H18-N1-C2-C3 164°; N1-C2-C3-C4 -74°, 0.75

## NC[C@@H]1CSC[C@H]2CCCC[C@@H]3CNCO[C@@]312

1: H18-N1-C2-C3 82°; N1-C2-C3-C4 -56°; C2 on C3 axial; C8 on C7 equatorial; O16 on C17 axial; C12 on C17 equatorial; C11 on C12 equatorial; C3 on C17 axial; C7 on C17 equatorial, 0.00
2: H18-N1-C2-C3 64°; N1-C2-C3-C4 -126°; C2 on C3 axial; C8 on C7 equatorial; O16 on C17 axial; C12 on C17 equatorial; C11 on C12 equatorial; C3 on C17 axial; C7 on C17 equatorial, 0.65
3: H18-N1-C2-C3 -68°; N1-C2-C3-C4 -61°, 1.30
4: H18-N1-C2-C3 174°; N1-C2-C3-C4 -62°, 4.70
5: H18-N1-C2-C3 176°; N1-C2-C3-C4 -53°, 6.37